**Tautomeric equilibria (computed, gas phase, 298.15 K, ±2 kJ/mol)**

tautomer A	tautomer B	ΔH (A to B) (kJ/mol)	ΔG (A to B) (kJ/mol)	B at equilibrium (%)
COC(=O)CSCNC(C)=O	C=C(O)NCSCC(=O)OC	108	112	<1
COC(=O)CSCNC(C)=O	COC(=O)CSCN=C(C)O	57	60	<1
COC(=O)CSCNC(C)=O	COC(O)=CSCN=C(C)O	134	137	<1
COC(=O)CSCNC(C)=O	C=C(O)NCSC=C(O)OC	194	199	<1
O=C1CC(c2ccccc2)CCN1S	OC1=CC(c2ccccc2)CCN1S	75	76	<1
CC(=O)NC=C[N+](=O)[O-]	C=C(O)N=CC[N+](=O)[O-]	118	118	<1
CC(=O)NC=C[N+](=O)[O-]	CC(O)=NC=C=[N+]([O-])O	234	231	<1
CC(=O)NC=C[N+](=O)[O-]	C=C(O)NC=C[N+](=O)[O-]	91	94	<1
CC(=O)NC=C[N+](=O)[O-]	C=C(O)NC=C=[N+]([O-])O	279	275	<1